## Computed reaction thermochemistry (isolated molecules, 298.15 K, machine-learned potential, ±2 kJ/mol)

reaction: ΔH (kJ/mol), Gibbs energy of reaction (kJ/mol)
CC(=O)OCCCN + chlorine (ClCl) → CC(=O)OC(Cl)CCN + hydrogen chloride (Cl): -130.1, -125.8
CC(=O)OCCCN + water (O) → acetic acid (CC(=O)O) + NCCCO: 7.5, 4.8
CC(=O)OCCCN + methane (C) → ethane (CC) + NCCCOC=O: 40.7, 40.0
CC(=O)OCCCN + chlorine (ClCl) → CC(=O)OCC(Cl)CN + hydrogen chloride (Cl): -133.6, -128.0